Calculated tautomers (isolated molecules, 298.15 K, machine-learned potential, ±0.4 kcal/mol)

tautomer A	tautomer B	ΔH (A to B) (kcal/mol)	ΔG (A to B) (kcal/mol)
Cc1nccn1C=O	C=C1NC=CN1C=O	21.2	21.1